Molecules in contact (calculated, isolated molecules, best geometry found, against the relaxed molecules far apart, ±0.1 kcal/mol):

pair: energy gained on contact (kcal/mol), closest contact
- [OH-] with CCl: 15.9, O···H 1.77 Å
- C[SiH2]Br with F: 4.4, Br···H 2.42 Å
- CC1=NCCO1 with c1ccccc1: 3.8, H···H 2.56 Å
- CS(=O)(=O)CBr with Cl: 6.7, O···H 1.90 Å
- C[C@@H](N)C(=O)O with CC(C)=O: 9.6, H···O 1.75 Å
- N=CC1CC1 with CF: 3.2, H···F 2.26 Å
- CSC with CC(=O)O: 8.8, S···H 2.24 Å
- CC[C@@H](Br)CF with COC=O: 4.0, F···H 2.41 Å
- C[P@@H]SC with C: 1.5, H···H 2.55 Å
- BrC1C=C1 with c1ccoc1: 4.1, H···C 2.68 Å
- O=C=CC1CC1 with Clc1ccccc1: 4.0, H···C 2.82 Å
- NC#CCCl with F: 7.7, N···H 1.80 Å